Tautomeric equilibria, calculated (gas phase, 298.15 K, ±0.014 to 0.04 eV)

tautomer A                           tautomer B                        ΔH (A to B) (eV)  ΔG (A to B) (eV)
C#CBC=C(C)O                          C#CBCC(C)=O                       0.074             0.016
C#CBCC(=C)O                          C#CBCC(C)=O                       -0.538            -0.555
CC(NCC1CCc2sccc21)c1nnn[nH]1         CC(NCC1CCc2sccc21)c1nn[nH]n1      0.069             0.032
N#CC1(CNc2csnn2)CCC(=CO)C1           N#CC1(CNc2csnn2)CCC(C=O)C1        -0.324            -0.293
NN=C1C(C=Nc2ccnnc2)=CC=C(N)C1C(=O)O  NNc1c(C=Nc2ccnnc2)ccc(N)c1C(=O)O  -0.892            -0.880
N=NC1=C(C(=O)O)C(N)=CCC1=CNc1ccnnc1  NNc1c(C=Nc2ccnnc2)ccc(N)c1C(=O)O  -1.578            -1.534
NN=C1C(=CNc2ccnnc2)C=CC(N)=C1C(=O)O  NNc1c(C=Nc2ccnnc2)ccc(N)c1C(=O)O  -0.263            -0.286
C=C(O)OOC(=O)COc1ccccc1              CC(=O)OOC(=O)COc1ccccc1           -1.027            -1.065
CC(C)(C)C1CC(=[N+]([O-])O)OC1=O      CC(C)(C)C1CC([N+](=O)[O-])OC1=O   -0.700            -0.687
CC(C)(C)C1C=C([NH+]([O-])O)OC1=O     CC(C)(C)C1CC([N+](=O)[O-])OC1=O   -1.622            -1.592
CC(C)(C)C1=C(O)OC([N+](=O)[O-])C1    CC(C)(C)C1CC([N+](=O)[O-])OC1=O   -1.008            -0.989
CC(C)(C)c1cc([NH+]([O-])O)oc1O       CC(C)(C)C1CC([N+](=O)[O-])OC1=O   -2.127            -2.067
C=C(O)NCCC(C=O)Cc1ccccc1             CC(=O)NCCC(C=O)Cc1ccccc1          -1.153            -1.178
CC(=O)NCCC(=CO)Cc1ccccc1             CC(=O)NCCC(C=O)Cc1ccccc1          -0.209            -0.244
C=C(O)NCCC(=CO)Cc1ccccc1             CC(=O)NCCC(C=O)Cc1ccccc1          -1.350            -1.402
CC(O)=NCCC(=CO)Cc1ccccc1             CC(=O)NCCC(C=O)Cc1ccccc1          -0.766            -0.814
C=C(O)C=NC=CCC=O                     CC(=O)CN=CC=CC=O                  -0.270            -0.304
CC(=O)C=NC=CC=CO                     CC(=O)CN=CC=CC=O                  -0.142            -0.154
CC(O)=CN=CC=CC=O                     CC(=O)CN=CC=CC=O                  0.050             0.013
C=C(O)C=NC=CC=CO                     CC(=O)CN=CC=CC=O                  -0.379            -0.431
C=Cc1cc(C(=C)O)cc(OC)n1              C=Cc1cc(C(C)=O)cc(OC)n1           -0.497            -0.514
C=CC(O)=COC                          C=CC(=O)COC                       -0.159            -0.184
CCC1CCCCC1=C(O)O                     CCC1CCCCC1C(=O)O                  -1.132            -1.114
[O-][N+](O)=CC#CCS                   O=[N+]([O-])CC#CCS                -0.288            -0.290